## Reaction enthalpies from bond strengths, computed (isolated molecules, 298.15 K, bond dissociation enthalpies in kJ/mol, from a machine-learned potential, ±2 kJ/mol)

CC#CC1CCC=CC1c1ccc(OC)cc1 + chlorine, ClCl → CC#CC1C(Cl)CC=CC1c1ccc(OC)cc1 + hydrogen chloride, Cl: ΔH -127.4 kJ/mol
  broken: C-H in CC#CC1CCC=CC1c1ccc(OC)cc1 416.8, Cl-Cl in chlorine, ClCl 242.0
  formed: C-Cl in CC#CC1C(Cl)CC=CC1c1ccc(OC)cc1 355.1, H-Cl in hydrogen chloride, Cl 431.1

CC(=O)C1C=CCCC1 + hydrogen chloride, Cl → CC(=O)C1C=CCCC1Cl + hydrogen, [H][H]: ΔH 53.1 kJ/mol
  broken: C-H in CC(=O)C1C=CCCC1 415.4, Cl-H in hydrogen chloride, Cl 431.1
  formed: C-Cl in CC(=O)C1C=CCCC1Cl 358.0, H-H in hydrogen, [H][H] 435.4

CC(=O)C1CC=CCC1 + hydrogen fluoride, F → FC1CC=CCC1 + acetaldehyde, CC=O: ΔH 58.8 kJ/mol
  broken: C-C in CC(=O)C1CC=CCC1 343.1, F-H in hydrogen fluoride, F 570.3
  formed: C-F in FC1CC=CCC1 481.7, C-H in acetaldehyde, CC=O 372.9